Computed enthalpies of isomers (isolated molecules, 298.15 K)

C6H9N3 (±0.4 kcal/mol):

{"isomer": "Cc1nccc(CN)n1", "delta_h_relative_to_the_lowest_isomer_listed_kcal_per_mol": 0.0}
{"isomer": "Cc1cnc(CN)cn1", "delta_h_relative_to_the_lowest_isomer_listed_kcal_per_mol": 5.9}
{"isomer": "Cc1ccc(NN)nc1", "delta_h_relative_to_the_lowest_isomer_listed_kcal_per_mol": 17.5}
{"isomer": "C=Cc1cc(CN)[nH]n1", "delta_h_relative_to_the_lowest_isomer_listed_kcal_per_mol": 23.2}
{"isomer": "C=Cc1cc(CN)n[nH]1", "delta_h_relative_to_the_lowest_isomer_listed_kcal_per_mol": 24.9}
{"isomer": "CC(C)c1cncnn1", "delta_h_relative_to_the_lowest_isomer_listed_kcal_per_mol": 26.5}

C13H18N2OS3 (±0.3 kcal/mol):

{"isomer": "c1cc2c(s1)CN(C[C@@]13CCOC[C@@H]1NCS3)CS2", "delta_h_relative_to_the_lowest_isomer_listed_kcal_per_mol": 0.0}
{"isomer": "c1cc2c(s1)CN(C[C@@]13CCOC[C@H]1NCS3)CS2", "delta_h_relative_to_the_lowest_isomer_listed_kcal_per_mol": 5.8}

C6H15P (±0.3 kcal/mol):

{"isomer": "CCCCP(C)C", "delta_h_relative_to_the_lowest_isomer_listed_kcal_per_mol": 0.0}
{"isomer": "CC[C@@H](C)P(C)C", "delta_h_relative_to_the_lowest_isomer_listed_kcal_per_mol": 0.3}
{"isomer": "CC[P@@H]C(C)(C)C", "delta_h_relative_to_the_lowest_isomer_listed_kcal_per_mol": 4.9}
{"isomer": "CC[P@@H]CC(C)C", "delta_h_relative_to_the_lowest_isomer_listed_kcal_per_mol": 5.7}

C12H14NP (±0.6 kcal/mol):

{"isomer": "CP(C)c1ccc(-c2ccccc2)[nH]1", "delta_h_relative_to_the_lowest_isomer_listed_kcal_per_mol": 0.0}
{"isomer": "CP(C)/C=C/c1cccc(CC#N)c1", "delta_h_relative_to_the_lowest_isomer_listed_kcal_per_mol": 15.8}
{"isomer": "CP(C)/C=C/Cc1ccc(C#N)cc1", "delta_h_relative_to_the_lowest_isomer_listed_kcal_per_mol": 17.3}
{"isomer": "N#Cc1ccc(C[P@@H]C2CCC2)cc1", "delta_h_relative_to_the_lowest_isomer_listed_kcal_per_mol": 29.5}

C14H17NO (±0.3 kcal/mol):

{"isomer": "C=CO[C@@H](/C=C/C1CCC1)c1ccncc1", "delta_h_relative_to_the_lowest_isomer_listed_kcal_per_mol": 0.0}
{"isomer": "C=CO[C@@H](/C=C\\C1CCC1)c1ccncc1", "delta_h_relative_to_the_lowest_isomer_listed_kcal_per_mol": 1.0}

C9H10N2O2 (±0.6 kcal/mol):

{"isomer": "C=Cc1nc(C)cc(OC(C)=O)n1", "delta_h_relative_to_the_lowest_isomer_listed_kcal_per_mol": 0.0}
{"isomer": "CC(=O)Oc1nccc(C2CC2)n1", "delta_h_relative_to_the_lowest_isomer_listed_kcal_per_mol": 9.9}
{"isomer": "COC(=O)c1cnc(C2CC2)nc1", "delta_h_relative_to_the_lowest_isomer_listed_kcal_per_mol": 15.6}
{"isomer": "CC(=O)Oc1cnc(C2CC2)nc1", "delta_h_relative_to_the_lowest_isomer_listed_kcal_per_mol": 17.5}
{"isomer": "COC(=O)c1ncc(C2CC2)cn1", "delta_h_relative_to_the_lowest_isomer_listed_kcal_per_mol": 25.6}
{"isomer": "COC(=O)c1ccc(C2CC2)nn1", "delta_h_relative_to_the_lowest_isomer_listed_kcal_per_mol": 40.6}

C16H25N3O (±0.3 kcal/mol):

{"isomer": "c1nc(NC[C@@H]2C[C@@H]3[C@H](CC[C@@H]4CCC[C@H]43)CO2)c[nH]1", "delta_h_relative_to_the_lowest_isomer_listed_kcal_per_mol": 0.0}
{"isomer": "c1nc(NC[C@@H]2C[C@@H]3[C@@H](CC[C@H]4CCC[C@@H]43)CO2)c[nH]1", "delta_h_relative_to_the_lowest_isomer_listed_kcal_per_mol": 1.9}
{"isomer": "c1nc(NC[C@@H]2C[C@@H]3[C@@H](CC[C@@H]4CCC[C@@H]43)CO2)c[nH]1", "delta_h_relative_to_the_lowest_isomer_listed_kcal_per_mol": 4.9}
{"isomer": "c1nc(NC[C@@H]2C[C@@H]3[C@H](CC[C@H]4CCC[C@@H]43)CO2)c[nH]1", "delta_h_relative_to_the_lowest_isomer_listed_kcal_per_mol": 8.4}

C14H13NO2 (±0.7 kcal/mol):

{"isomer": "O=C(O)[C@@H](Cc1ccccc1)c1ccncc1", "delta_h_relative_to_the_lowest_isomer_listed_kcal_per_mol": 0.0}
{"isomer": "CC(=O)Oc1ccnc(Cc2ccccc2)c1", "delta_h_relative_to_the_lowest_isomer_listed_kcal_per_mol": 6.7}
{"isomer": "COC(=O)c1ncccc1Cc1ccccc1", "delta_h_relative_to_the_lowest_isomer_listed_kcal_per_mol": 11.6}
{"isomer": "C=C(C)CC(=O)/C=C(\\O)c1ccc(C#N)cc1", "delta_h_relative_to_the_lowest_isomer_listed_kcal_per_mol": 26.6}
{"isomer": "Cc1ccc([C@@H]2NC(=O)[C@@H]2c2ccco2)cc1", "delta_h_relative_to_the_lowest_isomer_listed_kcal_per_mol": 29.4}
{"isomer": "COC(=O)/C(=C/c1ccc(C#N)cc1)C1CC1", "delta_h_relative_to_the_lowest_isomer_listed_kcal_per_mol": 43.1}